Calculated positions (Å), relaxed molecules. Atoms in the order of the SMILES, hydrogens last

**C=C[C@@H](O)C[C@@H](C=C)S(C)(=O)=O**

atom  x (Å)   y (Å)   z (Å)
C1    -2.878  1.186   -0.382
C2    -1.745  1.845   -0.615
C3    -0.642  2.023   0.386
O4    -1.052  1.495   1.627
C5    0.652   1.372   -0.118
C6    0.534   -0.163  -0.152
C7    0.946   -0.774  -1.453
C8    0.130   -1.523  -2.194
S9    1.553   -0.805  1.178
C10   1.063   -2.493  1.324
O11   1.166   -0.127  2.392
O12   2.927   -0.760  0.770
H13   -3.072  0.752   0.588
H14   -3.631  1.093   -1.151
H15   -1.565  2.295   -1.585
H16   -0.444  3.098   0.484
H17   -0.277  1.183   2.111
H18   0.866   1.738   -1.122
H19   1.483   1.685   0.515
H20   -0.488  -0.456  0.100
H21   1.957   -0.565  -1.780
H22   0.451   -1.931  -3.140
H23   -0.885  -1.728  -1.876
H24   1.235   -2.993  0.376
H25   1.696   -2.915  2.101
H26   0.018   -2.533  1.617

C3 [C@@H]: H16, O4, C5 clockwise seen from C2
C6 [C@@H]: H20, C7, S9 clockwise seen from C5

**O=C(O)[C@@H](NC1CCC1)[C@@H]1CO1**

atom  x (Å)   y (Å)   z (Å)
O1    0.648   2.666   2.170
C2    0.825   1.976   1.205
O3    1.406   2.415   0.085
C4    0.459   0.492   1.166
N5    0.440   0.007   -0.203
C6    -0.843  0.194   -0.854
C7    -2.091  -0.608  -0.404
C8    -2.478  -0.705  -1.898
C9    -1.004  -0.413  -2.255
C10   1.502   -0.240  1.987
C11   2.754   -0.713  1.404
O12   1.673   -1.622  1.685
H13   1.397   1.643   -0.517
H14   -0.507  0.382   1.669
H15   0.672   -0.982  -0.191
H16   -1.071  1.262   -0.873
H17   -1.791  -1.580  -0.011
H18   -2.792  -0.139  0.282
H19   -3.127  0.118   -2.192
H20   -2.906  -1.640  -2.247
H21   -0.432  -1.339  -2.327
H22   -0.783  0.215   -3.115
H23   1.479   -0.002  3.043
H24   3.620   -0.834  2.039
H25   2.945   -0.552  0.352

C4 [C@@H]: H14, N5, C10 clockwise seen from C2

**N#CCC[C@@H](CN)CC#N**

atom  x (Å)   y (Å)   z (Å)
N1    -2.651  -0.371  2.098
C2    -2.430  -0.165  0.982
C3    -2.095  0.049   -0.426
C4    -0.687  -0.442  -0.782
C5    0.443   0.490   -0.350
C6    0.538   0.691   1.165
N7    0.711   -0.581  1.863
C8    1.786   -0.053  -0.857
C9    1.815   -0.197  -2.310
N10   1.800   -0.295  -3.463
H11   -2.207  1.109   -0.655
H12   -2.835  -0.488  -1.020
H13   -0.647  -0.554  -1.867
H14   -0.524  -1.432  -0.353
H15   0.276   1.471   -0.805
H16   -0.335  1.250   1.515
H17   1.408   1.318   1.365
H18   -0.187  -0.948  2.150
H19   1.244   -0.447  2.710
H20   2.596   0.616   -0.565
H21   1.979   -1.021  -0.394

C5 [C@@H]: H15, C6, C8 clockwise seen from C4